# Bonds broken and formed, calculated (gas phase, 298.15 K, bond dissociation enthalpies in kcal/mol, from a machine-learned potential, ±0.5 kcal/mol)

COC(=O)CNCC(=O)O + Br -> COC(=O)CNBr + CC(=O)O
Broken: N-C in COC(=O)CNCC(=O)O 78.5, Br-H in Br 87.2
Formed: N-Br in COC(=O)CNBr 49.3, C-H in CC(=O)O 98.6
ΔH = 165.7 - 147.9 = 17.8 kcal/mol

COc1cccc(CCC(F)(F)F)c1 + Cl -> COc1cccc(CCl)c1 + CC(F)(F)F
Broken: C-C in COc1cccc(CCC(F)(F)F)c1 80.9, Cl-H in Cl 103.0
Formed: C-Cl in COc1cccc(CCl)c1 71.5, C-H in CC(F)(F)F 106.1
ΔH = 183.9 - 177.6 = 6.3 kcal/mol

C=CC(C=O)OC=N + OO -> C=CC(O)OC=N + O=CO
Broken: C-C in C=CC(C=O)OC=N 65.4, O-O in OO 50.1
Formed: C-O in C=CC(O)OC=N 87.1, C-O in O=CO 109.2
ΔH = 115.5 - 196.3 = -80.8 kcal/mol